Heats of reaction (calculated, gas phase, 298.15 K, ±1.8 to 4 kJ/mol)

| reaction | ΔH (kJ/mol) | ΔG (kJ/mol) | log10 K |
| --- | --- | --- | --- |
| COC(=O)CC(Cl)C(C)(C)C + methane (C) ⇌ CCC(Cl)C(C)(C)C + methyl formate (COC=O) | 37.7 | 28.6 | -5.0 |
| COC(=O)CC(Cl)C(C)(C)C + methane (C) ⇌ neopentane (CC(C)(C)C) + COC(=O)CCCl | 16.8 | 10.4 | -1.8 |
| COC(=O)CC(Cl)C(C)(C)C + water (O) ⇌ COC(=O)CC(O)C(C)(C)C + hydrogen chloride (Cl) | 9.4 | 12.8 | -2.2 |
| COC(=O)CC(Cl)C(C)(C)C + chlorine (ClCl) ⇌ COC(=O)CC(Cl)C(C)(C)CCl + hydrogen chloride (Cl) | -116.2 | -112.4 | 19.7 |
| COC(=O)CC(Cl)C(N)=O + chlorine (ClCl) ⇌ NC(=O)C(Cl)CC(=O)OCCl + hydrogen chloride (Cl) | -116.0 | -113.3 | 19.9 |
| COC(=O)CC(Cl)C(N)=O + methane (C) ⇌ CCC(Cl)C(N)=O + methyl formate (COC=O) | 34.9 | 24.5 | -4.3 |
| COC(=O)CC(Cl)C(N)=O + methane (C) ⇌ acetamide (CC(N)=O) + COC(=O)CCCl | 16.2 | -2.6 | 0.5 |
| COC(=O)CC(Cl)C(N)=O ⇌ COC(=O)C=CC(N)=O + hydrogen chloride (Cl) | 56.3 | 7.2 | -1.3 |
| COC(=O)CC([SiH3])Cl + chlorine (ClCl) ⇌ COC(=O)C(Cl)C([SiH3])Cl + hydrogen chloride (Cl) | -107.6 | -106.9 | 18.7 |
| COC(=O)CC([SiH3])Cl + methane (C) ⇌ CC([SiH3])Cl + methyl acetate (COC(C)=O) | 7.0 | -6.6 | 1.2 |
| COC(=O)CC([SiH3])Cl ⇌ COC(=O)C=C[SiH3] + hydrogen chloride (Cl) | 46.0 | 2.2 | -0.4 |
| COC(=O)CC([SiH3])Cl + methane (C) ⇌ CCC(=O)OC + [SiH3]CCl | 13.4 | 0.7 | -0.1 |
| COCC(C)Cl ⇌ CC=COC + hydrogen chloride (Cl) | 53.1 | 10.3 | -1.8 |
| COCC(C)Cl + methane (C) ⇌ chloroethane (CCCl) + CCOC | 21.0 | 12.4 | -2.2 |
| COCC(C)Cl + water (O) ⇌ COCC(C)O + hydrogen chloride (Cl) | 14.5 | 17.5 | -3.1 |
| COCC(C)Cl + chlorine (ClCl) ⇌ COCC(Cl)CCl + hydrogen chloride (Cl) | -112.5 | -109.9 | 19.3 |
| COCC(Cl)CN + methane (C) ⇌ methylamine (CN) + COCC(C)Cl | 20.9 | 12.3 | -2.1 |
| COCC(Cl)CN + chlorine (ClCl) ⇌ COC(Cl)C(Cl)CN + hydrogen chloride (Cl) | -135.6 | -131.7 | 23.1 |
| COCC(Cl)CN ⇌ COC=CCN + hydrogen chloride (Cl) | 54.4 | 10.8 | -1.9 |
| COCC(Cl)CN ⇌ COCC=CN + hydrogen chloride (Cl) | 44.6 | 0.9 | -0.2 |
| COCC(Cl)OC(C)=O + methane (C) ⇌ CC(=O)OC(C)Cl + dimethyl ether (COC) | 14.6 | 9.2 | -1.6 |
| COCC(Cl)OC(C)=O + water (O) ⇌ acetic acid (CC(=O)O) + COCC(O)Cl | -1.8 | -6.5 | 1.1 |
| COCC(Cl)OC(C)=O + methane (C) ⇌ CC(=O)OCCl + CCOC | 30.5 | 20.3 | -3.6 |
| COCC(Cl)OC(C)=O + chlorine (ClCl) ⇌ CC(=O)OC(Cl)COCCl + hydrogen chloride (Cl) | -131.9 | -127.8 | 22.4 |
| COCCC(Cl)CCO + water (O) ⇌ COCCC(O)CCO + hydrogen chloride (Cl) | 12.4 | 15.0 | -2.6 |
| COCCC(Cl)CCO ⇌ COCCC=CCO + hydrogen chloride (Cl) | 72.7 | 21.5 | -3.8 |
| COCCC(Cl)CCO ⇌ COCC=CCCO + hydrogen chloride (Cl) | 68.1 | 22.4 | -3.9 |
| COCCC(Cl)CCO ⇌ COCCC(Cl)CC=O + hydrogen ([H][H]) | 76.8 | 34.9 | -6.1 |
| COCCC(Cl)c1ccc([N+](=O)[O-])cc1 ⇌ COCC=Cc1ccc([N+](=O)[O-])cc1 + hydrogen chloride (Cl) | 56.3 | 9.0 | -1.6 |
| COCCC(Cl)c1ccc([N+](=O)[O-])cc1 + 3 hydrogen ([H][H]) ⇌ COCCC(Cl)c1ccc(N)cc1 + 2 water (O) | -458.7 | -445.8 | 78.1 |
| COCCC(Cl)c1ccc([N+](=O)[O-])cc1 + methane (C) ⇌ CCCOC + O=[N+]([O-])c1ccc(CCl)cc1 | 30.5 | 17.1 | -3.0 |
| COCCC(Cl)c1ccc([N+](=O)[O-])cc1 + chlorine (ClCl) ⇌ COC(Cl)CC(Cl)c1ccc([N+](=O)[O-])cc1 + hydrogen chloride (Cl) | -141.0 | -137.9 | 24.2 |
| COc1ccc(C(Cl)COC(C)=O)cc1 + chlorine (ClCl) ⇌ COc1ccc(C(Cl)COC(C)=O)cc1Cl + hydrogen chloride (Cl) | -114.9 | -111.1 | 19.5 |
| COc1ccc(C(Cl)COC(C)=O)cc1 + chlorine (ClCl) ⇌ COc1ccc(C(Cl)COC(C)=O)c(Cl)c1 + hydrogen chloride (Cl) | -122.2 | -118.2 | 20.7 |
| COc1ccc(C(Cl)COC(C)=O)cc1 + methane (C) ⇌ CC(=O)OCCCl + COc1ccc(C)cc1 | 22.4 | 7.3 | -1.3 |
| COc1ccc(C(Cl)COC(C)=O)cc1 + nitric acid (O[N+](=O)[O-]) ⇌ COc1ccc(C(Cl)COC(C)=O)c([N+](=O)[O-])c1 + water (O) | -112.3 | -104.8 | 18.4 |
| COc1ccc(CC(Cl)C=O)cc1 + hydrogen ([H][H]) ⇌ COc1ccc(CC(Cl)CO)cc1 | -91.1 | -53.3 | 9.3 |
| COc1ccc(CC(Cl)C=O)cc1 + hydroxylamine (NO) ⇌ COc1ccc(CC(Cl)C=NO)cc1 + water (O) | -58.5 | -52.3 | 9.2 |
| COc1ccc(CC(Cl)C=O)cc1 + water (O) ⇌ COc1ccc(CC(O)C=O)cc1 + hydrogen chloride (Cl) | 6.9 | 10.5 | -1.8 |
| COc1ccc(CC(Cl)C=O)cc1 + water (O) ⇌ COc1ccc(CC(Cl)C(O)O)cc1 | -43.7 | 6.0 | -1.1 |
| CP(C)CC(Cl)CC(=O)O + chlorine (ClCl) ⇌ CP(CCl)CC(Cl)CC(=O)O + hydrogen chloride (Cl) | -116.5 | -112.6 | 19.7 |
| CP(C)CC(Cl)CC(=O)O + methylamine (CN) ⇌ CNC(=O)CC(Cl)CP(C)C + water (O) | -34.6 | -30.2 | 5.3 |
| CP(C)CC(Cl)CC(=O)O + methane (C) ⇌ CCC(Cl)CP(C)C + formic acid (O=CO) | 36.7 | 27.7 | -4.9 |
| CP(C)CC(Cl)CC(=O)O + water (O) ⇌ CP(C)CC(O)CC(=O)O + hydrogen chloride (Cl) | 14.2 | 15.8 | -2.8 |
| CP(C)CC(Cl)CN + methane (C) ⇌ CC(Cl)CN + CP(C)C | 4.7 | -1.7 | 0.3 |
| CP(C)CC(Cl)CN ⇌ CP(C)CC=CN + hydrogen chloride (Cl) | 44.4 | 0.1 | -0.0 |
| CP(C)CC(Cl)CN ⇌ CP(C)C=CCN + hydrogen chloride (Cl) | 66.6 | 20.0 | -3.5 |
| CP(C)CC(Cl)CN + chlorine (ClCl) ⇌ CP(C)CC(Cl)C(N)Cl + hydrogen chloride (Cl) | -139.8 | -135.5 | 23.7 |